## Calculated bonds broken and formed (gas phase, 298.15 K, bond dissociation enthalpies in kcal/mol, machine-learned potential, ±0.5 kcal/mol)

CC(=O)CC(C)CCN + hydrogen fluoride, F -> CC(=O)CC(C)CF + methylamine, CN; broken C-C in CC(=O)CC(C)CCN 82.8, F-H in hydrogen fluoride, F 136.3; formed C-F in CC(=O)CC(C)CF 113.9, C-H in methylamine, CN 92.7; ΔH 219.1 - 206.6 = 12.5 kcal/mol